Calculated bond dissociation enthalpies (gas phase, 298.15 K, machine-learned potential, ±3 kJ/mol)

CC(=O)Oc1ccc2c(O)c[nH]c2c1:

| bond | radicals formed | bond dissociation enthalpy (kJ/mol) |
| --- | --- | --- |
| C-C | methyl radical ([CH3]) + O=[C]Oc1ccc2c(O)c[nH]c2c1 | 390.0 |
| C-O | acetyl radical (C[C]=O) + [O]c1ccc2c(O)c[nH]c2c1 | 295.0 |
| C-O | CC([O])=O + Oc1c[nH]c2c[c]ccc12 | 417.9 |
| C-O | CC(=O)Oc1ccc2[c]c[nH]c2c1 + hydroxyl radical ([OH]) | 471.7 |
| C-H | [CH2]C(=O)Oc1ccc2c(O)c[nH]c2c1 + hydrogen atom ([H]) | 412.0 |
| C-H | CC(=O)Oc1[c]cc2c(O)c[nH]c2c1 + hydrogen atom ([H]) | 480.0 |
| C-H | CC(=O)Oc1c[c]c2c(O)c[nH]c2c1 + hydrogen atom ([H]) | 472.5 |
| O-H | CC(=O)Oc1ccc2c([O])c[nH]c2c1 + hydrogen atom ([H]) | 312.7 |
| C-H | CC(=O)Oc1ccc2c(O)[c][nH]c2c1 + hydrogen atom ([H]) | 469.2 |
| N-H | CC(=O)Oc1ccc2c(c1)[N]C=C2O + hydrogen atom ([H]) | 349.8 |
| C-H | CC(=O)Oc1[c]c2[nH]cc(O)c2cc1 + hydrogen atom ([H]) | 476.8 |

CC(=O)Oc1ccc2c(OC(C)=O)c[nH]c2c1:

| bond | radicals formed | bond dissociation enthalpy (kJ/mol) |
| --- | --- | --- |
| C-C | methyl radical ([CH3]) + CC(=O)Oc1c[nH]c2cc(O[C]=O)ccc12 | 387.9 |
| C-O | acetyl radical (C[C]=O) + CC(=O)Oc1c[nH]c2cc([O])ccc12 | 299.5 |
| C-O | CC([O])=O + CC(=O)Oc1c[nH]c2c[c]ccc12 | 417.9 |
| C-O | CC(=O)Oc1ccc2[c]c[nH]c2c1 + CC([O])=O | 438.8 |
| C-O | CC(=O)Oc1ccc2c([O])c[nH]c2c1 + acetyl radical (C[C]=O) | 280.0 |
| C-C | CC(=O)Oc1ccc2c(O[C]=O)c[nH]c2c1 + methyl radical ([CH3]) | 397.1 |
| C-H | [CH2]C(=O)Oc1ccc2c(OC(C)=O)c[nH]c2c1 + hydrogen atom ([H]) | 411.8 |
| C-H | CC(=O)Oc1[c]cc2c(OC(C)=O)c[nH]c2c1 + hydrogen atom ([H]) | 481.6 |
| C-H | CC(=O)Oc1c[c]c2c(OC(C)=O)c[nH]c2c1 + hydrogen atom ([H]) | 477.5 |
| C-H | [CH2]C(=O)Oc1c[nH]c2cc(OC(C)=O)ccc12 + hydrogen atom ([H]) | 409.4 |
| C-H | CC(=O)Oc1ccc2c(OC(C)=O)[c][nH]c2c1 + hydrogen atom ([H]) | 502.3 |
| N-H | CC(=O)OC1=C[N]c2cc(OC(C)=O)ccc21 + hydrogen atom ([H]) | 370.2 |
| C-H | CC(=O)Oc1[c]c2[nH]cc(OC(C)=O)c2cc1 + hydrogen atom ([H]) | 476.9 |

CC(=O)Oc1ccc2c(S)c[nH]c2c1:

| bond | radicals formed | bond dissociation enthalpy (kJ/mol) |
| --- | --- | --- |
| C-C | methyl radical ([CH3]) + O=[C]Oc1ccc2c(S)c[nH]c2c1 | 391.3 |
| C-O | acetyl radical (C[C]=O) + [O]c1ccc2c(S)c[nH]c2c1 | 302.4 |
| C-O | CC([O])=O + Sc1c[nH]c2c[c]ccc12 | 418.3 |
| C-S | CC(=O)Oc1ccc2[c]c[nH]c2c1 + sulfanyl radical ([SH]) | 399.7 |
| C-H | [CH2]C(=O)Oc1ccc2c(S)c[nH]c2c1 + hydrogen atom ([H]) | 411.7 |
| C-H | CC(=O)Oc1[c]cc2c(S)c[nH]c2c1 + hydrogen atom ([H]) | 480.8 |
| C-H | CC(=O)Oc1c[c]c2c(S)c[nH]c2c1 + hydrogen atom ([H]) | 478.3 |
| S-H | CC(=O)Oc1ccc2c([S])c[nH]c2c1 + hydrogen atom ([H]) | 312.8 |
| C-H | CC(=O)Oc1ccc2c(S)[c][nH]c2c1 + hydrogen atom ([H]) | 503.0 |
| N-H | CC(=O)Oc1ccc2c(c1)[N]C=C2S + hydrogen atom ([H]) | 362.9 |
| C-H | CC(=O)Oc1[c]c2[nH]cc(S)c2cc1 + hydrogen atom ([H]) | 476.2 |

CC(=O)Oc1ccc2c([N+](=O)[O-])c[nH]c2c1:

| bond | radicals formed | bond dissociation enthalpy (kJ/mol) |
| --- | --- | --- |
| C-C | methyl radical ([CH3]) + O=[C]Oc1ccc2c([N+](=O)[O-])c[nH]c2c1 | 391.9 |
| C-O | acetyl radical (C[C]=O) + [O]c1ccc2c([N+](=O)[O-])c[nH]c2c1 | 310.5 |
| C-O | CC([O])=O + O=[N+]([O-])c1c[nH]c2c[c]ccc12 | 418.9 |
| C-H | [CH2]C(=O)Oc1ccc2c([N+](=O)[O-])c[nH]c2c1 + hydrogen atom ([H]) | 411.8 |
| C-H | CC(=O)Oc1[c]cc2c([N+](=O)[O-])c[nH]c2c1 + hydrogen atom ([H]) | 481.8 |
| C-H | CC(=O)Oc1c[c]c2c([N+](=O)[O-])c[nH]c2c1 + hydrogen atom ([H]) | 482.9 |
| C-H | CC(=O)Oc1ccc2c([N+](=O)[O-])[c][nH]c2c1 + hydrogen atom ([H]) | 510.6 |
| N-H | CC(=O)Oc1ccc2c(c1)[N]C=C2[N+](=O)[O-] + hydrogen atom ([H]) | 395.5 |
| C-H | CC(=O)Oc1[c]c2[nH]cc([N+](=O)[O-])c2cc1 + hydrogen atom ([H]) | 476.8 |
| C-N | CC(=O)Oc1ccc2[c]c[nH]c2c1 + O=[N+][O-] | 339.5 |